# Conformers of CO[C@H]1C[C@H](C(N)=O)OC1=O, computed (gas phase, atoms numbered as in the SMILES, hydrogens last, ±0.004 eV)

conformer: shape | ΔE (eV)
1: C1-O2-C3-C4 176°; C4-C5-C6-N7 -115°; C5-C6-N7-H19 -6° | 0.000
2: C1-O2-C3-C4 165°; C4-C5-C6-N7 -124°; C5-C6-N7-H19 -7° | 0.013
3: C1-O2-C3-C4 73°; C4-C5-C6-N7 -125°; C5-C6-N7-H19 -6° | 0.081